## Reaction thermochemistry, computed (isolated molecules, 298.15 K, ±0.5 to 1 kcal/mol)

| reaction | type | ΔH (kcal/mol) | Gibbs energy of reaction (kcal/mol) | log10 K |
| --- | --- | --- | --- | --- |
| CC1CCC=C1CCO + water, O -> CC1CCCC1(O)CCO | addition of water to the C=C bond | -10.2 | 1.6 | -1.1 |
| CC1CCC=C1CCO + hydrogen chloride, Cl -> CC1CCC(Cl)C1CCO | addition of hydrogen chloride to the C=C bond | -12.3 | -1.6 | 1.2 |
| CC1CCC=C1CCO + bromine, BrBr -> CC1CCC(Br)C1(Br)CCO | addition of bromine to the C=C bond | -27.7 | -15.8 | 11.6 |
| CC1CCC=C1CCO + hydrogen, [H][H] -> CC1CCCC1CCO | hydrogenation of the C=C bond | -23.9 | -15.7 | 11.5 |
| N#Cc1cncc(CCCC2CCCOC2)n1 + methane, C -> CCC1CCCOC1 + CCc1cncc(C#N)n1 | exchange of groups with methane | 3.3 | -0.2 | 0.1 |
| N#Cc1cncc(CCCC2CCCOC2)n1 + methane, C -> CC1CCCOC1 + CCCc1cncc(C#N)n1 | exchange of groups with methane | 2.4 | -0.7 | 0.5 |
| N#Cc1cncc(CCCC2CCCOC2)n1 + chlorine, ClCl -> N#Cc1cncc(CCCC2COCCC2Cl)n1 + hydrogen chloride, Cl | chlorination of a saturated carbon | -30.7 | -29.3 | 21.5 |
| N#Cc1cncc(CCCC2CCCOC2)n1 + nitric acid, O[N+](=O)[O-] -> N#Cc1nc(CCCC2CCCOC2)cnc1[N+](=O)[O-] + water, O | nitration of the aromatic ring with nitric acid | -20.5 | -19.3 | 14.2 |
| NC(=O)C1CCCCC1Br -> NC(=O)C1=CCCCC1 + hydrogen bromide, Br | loss of hydrogen bromide | 16.8 | 5.5 | -4.0 |
| NC(=O)C1CCCCC1Br + chlorine, ClCl -> NC(=O)C1CCCC(Cl)C1Br + hydrogen chloride, Cl | chlorination of a saturated carbon | -29.2 | -28.2 | 20.7 |
| NC(=O)C1CCCCC1Br + hydrogen chloride, Cl -> NC(=O)C1CCCCC1Cl + hydrogen bromide, Br | exchange of bromine for chlorine | 1.9 | 1.9 | -1.4 |
| NC(=O)C1CCCCC1Br -> NC(=O)C1C=CCCC1 + hydrogen bromide, Br | loss of hydrogen bromide | 18.4 | 7.3 | -5.3 |
| NC(=O)CC(=O)C=CCCl + methylamine, CN -> CN=C(C=CCCl)CC(N)=O + water, O | imine formation with methylamine | -2.0 | -0.7 | 0.5 |
| NC(=O)CC(=O)C=CCCl + hydrogen, [H][H] -> NC(=O)CC(O)C=CCCl | hydrogenation of the C=O bond | -15.5 | -6.6 | 4.8 |
| NC(=O)CC(=O)C=CCCl + methanol, CO -> COC(O)(C=CCCl)CC(N)=O | addition of methanol to the carbonyl group | -10.9 | 2.4 | -1.8 |
| NC(=O)CC(=O)C=CCCl + methane, C -> C=CC(=O)CC(N)=O + chloroethane, CCCl | exchange of groups with methane | 3.6 | 1.6 | -1.2 |
| CC(=O)c1nc2ccc(C(C)(C)C)cc2[nH]1 + chlorine, ClCl -> CC(=O)c1nc2cc(Cl)c(C(C)(C)C)cc2[nH]1 + hydrogen chloride, Cl | chlorination of the aromatic ring | -24.6 | -23.8 | 17.5 |
| CC(=O)c1nc2ccc(C(C)(C)C)cc2[nH]1 + nitric acid, O[N+](=O)[O-] -> CC(=O)c1nc2cc([N+](=O)[O-])c(C(C)(C)C)cc2[nH]1 + water, O | nitration of the aromatic ring with nitric acid | -22.6 | -20.9 | 15.4 |
| CC(=O)c1nc2ccc(C(C)(C)C)cc2[nH]1 + hydroxylamine, NO -> CC(=NO)c1nc2ccc(C(C)(C)C)cc2[nH]1 + water, O | oxime formation | -11.5 | -9.7 | 7.1 |
| CC(=O)c1nc2ccc(C(C)(C)C)cc2[nH]1 + chlorine, ClCl -> CC(=O)c1nc2ccc(C(C)(C)CCl)cc2[nH]1 + hydrogen chloride, Cl | chlorination of a saturated carbon | -28.4 | -27.6 | 20.2 |
| C=CCCC(=C=O)c1ccc(C(F)(F)F)cc1 + methane, C -> 1-butene, C=CCC + CC(=C=O)c1ccc(C(F)(F)F)cc1 | exchange of groups with methane | 3.2 | 0.5 | -0.4 |
| C=CCCC(=C=O)c1ccc(C(F)(F)F)cc1 + chlorine, ClCl -> C=CC(Cl)CC(=C=O)c1ccc(C(F)(F)F)cc1 + hydrogen chloride, Cl | chlorination of a saturated carbon | -30.4 | -29.6 | 21.7 |
| C=CCCC(=C=O)c1ccc(C(F)(F)F)cc1 + hydrogen bromide, Br -> O=C=C(CCCCBr)c1ccc(C(F)(F)F)cc1 | addition of hydrogen bromide to the C=C bond | -16.7 | -5.1 | 3.8 |
| C=CCCC(=C=O)c1ccc(C(F)(F)F)cc1 + hydrogen bromide, Br -> CC(Br)CCC(=C=O)c1ccc(C(F)(F)F)cc1 | addition of hydrogen bromide to the C=C bond | -20.1 | -8.5 | 6.3 |
| CSCC(Cl)C(F)F -> CSC=CC(F)F + hydrogen chloride, Cl | loss of hydrogen chloride | 12.6 | 1.2 | -0.9 |
| CSCC(Cl)C(F)F + chlorine, ClCl -> CSC(Cl)C(Cl)C(F)F + hydrogen chloride, Cl | chlorination of a saturated carbon | -27.1 | -26.3 | 19.3 |
| CSCC(Cl)C(F)F + hydrogen peroxide, OO -> CS(=O)CC(Cl)C(F)F + water, O | oxidation of the sulfur atom with hydrogen peroxide | -52.5 | -50.9 | 37.3 |
| CSCC(Cl)C(F)F + chlorine, ClCl -> CSCC(Cl)(Cl)C(F)F + hydrogen chloride, Cl | chlorination of a saturated carbon | -25.4 | -24.2 | 17.8 |